Computed bond lengths and angles (isolated molecules, atoms numbered as in the SMILES, hydrogens last)

C#C[C@H]1CC[C@H](C(=O)O)CC1:

| bond | length (Å) |
| --- | --- |
| C1#C2 | 1.206 |
| C2-C3 | 1.462 |
| C3-C4 | 1.533 |
| C4-C5 | 1.523 |
| C5-C6 | 1.522 |
| C6-C7 | 1.505 |
| C7=O8 | 1.203 |
| C7-O9 | 1.352 |
| C6-C10 | 1.535 |
| C10-C11 | 1.523 |
| C11-C3 | 1.532 |

| angle | value (degrees) |
| --- | --- |
| C1-C2-C3 | 178.4 |
| C2-C3-C4 | 111.2 |
| C2-C3-C11 | 111.0 |
| C4-C3-C11 | 110.3 |
| C3-C4-C5 | 111.1 |
| C4-C5-C6 | 110.9 |
| C5-C6-C7 | 111.4 |
| C5-C6-C10 | 110.8 |
| C7-C6-C10 | 109.7 |
| C6-C7-O8 | 126.1 |
| C6-C7-O9 | 111.7 |
| O8-C7-O9 | 122.2 |
| C6-C10-C11 | 110.8 |
| C10-C11-C3 | 111.2 |

C#C[C@H]1CC[C@@H](C(C)C)CC1:

| bond | length (Å) |
| --- | --- |
| C1#C2 | 1.206 |
| C2-C3 | 1.466 |
| C3-C4 | 1.535 |
| C4-C5 | 1.524 |
| C5-C6 | 1.529 |
| C6-C7 | 1.536 |
| C7-C8 | 1.526 |
| C7-C9 | 1.525 |
| C6-C10 | 1.529 |
| C10-C11 | 1.525 |
| C11-C3 | 1.535 |

| angle | value (degrees) |
| --- | --- |
| C1-C2-C3 | 178.9 |
| C2-C3-C4 | 110.9 |
| C2-C3-C11 | 110.9 |
| C4-C3-C11 | 109.8 |
| C3-C4-C5 | 111.4 |
| C4-C5-C6 | 111.6 |
| C5-C6-C7 | 112.1 |
| C5-C6-C10 | 109.6 |
| C7-C6-C10 | 114.0 |
| C6-C7-C8 | 113.6 |
| C6-C7-C9 | 111.7 |
| C8-C7-C9 | 110.0 |
| C6-C10-C11 | 111.3 |
| C10-C11-C3 | 111.7 |

C#C[C@H]1CC[C@H](C(C)C)CC1:

| bond | length (Å) |
| --- | --- |
| C1#C2 | 1.206 |
| C2-C3 | 1.462 |
| C3-C4 | 1.530 |
| C4-C5 | 1.524 |
| C5-C6 | 1.530 |
| C6-C7 | 1.536 |
| C7-C8 | 1.527 |
| C7-C9 | 1.527 |
| C6-C10 | 1.530 |
| C10-C11 | 1.524 |
| C11-C3 | 1.530 |

| angle | value (degrees) |
| --- | --- |
| C1-C2-C3 | 178.4 |
| C2-C3-C4 | 111.3 |
| C2-C3-C11 | 111.3 |
| C4-C3-C11 | 109.6 |
| C3-C4-C5 | 111.2 |
| C4-C5-C6 | 112.7 |
| C5-C6-C7 | 112.1 |
| C5-C6-C10 | 109.3 |
| C7-C6-C10 | 112.1 |
| C6-C7-C8 | 112.0 |
| C6-C7-C9 | 112.0 |
| C8-C7-C9 | 109.0 |
| C6-C10-C11 | 112.7 |
| C10-C11-C3 | 111.3 |